Conformers (calculated, isolated molecules, atoms numbered as in the SMILES, hydrogens last, ±0.1 kcal/mol):

CSc1cccc(S(=O)(=O)NCC(C)C)c1

conformer: shape | ΔE (kcal/mol)
1: C1-S2-C3-C4 177°; C6-C7-S8-O9 -160°; C7-S8-N11-C12 -64°; S8-N11-C12-C13 -162°; N11-C12-C13-C14 -175° | 0.00
2: C1-S2-C3-C4 -178°; C6-C7-S8-O9 160°; C7-S8-N11-C12 -62°; S8-N11-C12-C13 -152°; N11-C12-C13-C14 65° | 0.27
3: C1-S2-C3-C4 1°; C6-C7-S8-O9 -25°; C7-S8-N11-C12 -62°; S8-N11-C12-C13 -160°; N11-C12-C13-C14 -173° | 0.59
4: C1-S2-C3-C4 -177°; C6-C7-S8-O9 171°; C7-S8-N11-C12 -82°; S8-N11-C12-C13 149°; N11-C12-C13-C14 174° | 0.76
5: C1-S2-C3-C4 -180°; C6-C7-S8-O9 140°; C7-S8-N11-C12 78°; S8-N11-C12-C13 -149°; N11-C12-C13-C14 -62° | 0.88

C=CCC1C=CNC=C1

1: C1-C2-C3-C4 118°; C2-C3-C4-C5 -65° | 0.00
2: C1-C2-C3-C4 122°; C2-C3-C4-C5 62° | 0.25
3: C1-C2-C3-C4 -113°; C2-C3-C4-C5 -61° | 0.30
4: C1-C2-C3-C4 -8°; C2-C3-C4-C5 -71° | 1.14
5: C1-C2-C3-C4 0°; C2-C3-C4-C5 63° | 2.35

C=C[C@@H](COC)N/C=C/c1ccc(Cl)cc1

1: C1-C2-C3-C4 98°; C2-C3-C4-O5 175°; C3-C4-O5-C6 -179°; C2-C3-N7-C8 77°; C3-N7-C8-C9 -15° | 0.00
2: C1-C2-C3-C4 99°; C2-C3-C4-O5 170°; C3-C4-O5-C6 69°; C2-C3-N7-C8 78°; C3-N7-C8-C9 -14°; hydrogen bond N7-H···O5 2.24 Å | 0.07
3: C1-C2-C3-C4 -113°; C2-C3-C4-O5 175°; C3-C4-O5-C6 68°; C2-C3-N7-C8 83°; C3-N7-C8-C9 -19° | 0.09
4: C1-C2-C3-C4 112°; C2-C3-C4-O5 65°; C3-C4-O5-C6 178°; C2-C3-N7-C8 68°; C3-N7-C8-C9 10° | 0.23
5: C1-C2-C3-C4 -122°; C2-C3-C4-O5 71°; C3-C4-O5-C6 178°; C2-C3-N7-C8 74°; C3-N7-C8-C9 5° | 0.58

CC(=O)Nc1cc(P(C)C)no1

1: C1-C2-N4-C5 178°; C2-N4-C5-C6 2°; C6-C7-P8-C9 -67° | 0.00
2: C1-C2-N4-C5 -178°; C2-N4-C5-C6 0°; C6-C7-P8-C9 130° | 1.10
3: C1-C2-N4-C5 1°; C2-N4-C5-C6 -6°; C6-C7-P8-C9 -175° | 2.50
4: C1-C2-N4-C5 -4°; C2-N4-C5-C6 -163°; C6-C7-P8-C9 70° | 3.24
5: C1-C2-N4-C5 1°; C2-N4-C5-C6 -180°; C6-C7-P8-C9 49° | 4.50